# Calculated conformers (gas phase, atoms numbered as in the SMILES, hydrogens last, machine-learned potential, ±0.1 kcal/mol)

## CN[C@H]1CN[C@H](NC(C)=O)[C@@H]2CC[C@@H]21

| conformer | shape | relative energy (kcal/mol) |
| --- | --- | --- |
| 1 | C1-N2-C3-C4 173°; N5-C6-N7-C8 69°; C6-N7-C8-C9 -176° | 0.00 |
| 2 | C1-N2-C3-C4 174°; N5-C6-N7-C8 158°; C6-N7-C8-C9 173° | 1.12 |
| 3 | C1-N2-C3-C4 -49°; N5-C6-N7-C8 69°; C6-N7-C8-C9 -176° | 1.64 |
| 4 | C1-N2-C3-C4 72°; N5-C6-N7-C8 160°; C6-N7-C8-C9 -178° | 2.54 |
| 5 | C1-N2-C3-C4 78°; N5-C6-N7-C8 172°; C6-N7-C8-C9 -170° | 2.78 |

## CN[C@H]1CN[C@H](NCNC(=O)CC(=O)O)[C@@H](SC)C1

| conformer | shape | relative energy (kcal/mol) |
| --- | --- | --- |
| 1 | C1-N2-C3-C4 -57°; N5-C6-N7-C8 64°; C6-N7-C8-N9 -89°; N7-C8-N9-C10 -90°; C8-N9-C10-O11 -17°; N2 on C3 equatorial; N7 on C6 equatorial; S17 on C16 equatorial; hydrogen bond N9-H···O14 2.30 Å | 0.00 |
| 2 | C1-N2-C3-C4 63°; N5-C6-N7-C8 168°; C6-N7-C8-N9 -45°; N7-C8-N9-C10 -67°; C8-N9-C10-O11 -4°; N2 on C3 equatorial; N7 on C6 equatorial; S17 on C16 equatorial; hydrogen bond O15-H···O11 1.72 Å | 0.06 |
| 3 | C1-N2-C3-C4 171°; N5-C6-N7-C8 -66°; C6-N7-C8-N9 -96°; N7-C8-N9-C10 172°; C8-N9-C10-O11 4°; N2 on C3 equatorial; N7 on C6 equatorial; S17 on C16 equatorial; hydrogen bond O15-H···O11 1.71 Å | 0.91 |
| 4 | C1-N2-C3-C4 74°; N5-C6-N7-C8 74°; C6-N7-C8-N9 -165°; N7-C8-N9-C10 -71°; C8-N9-C10-O11 -9°; N2 on C3 equatorial; N7 on C6 equatorial; S17 on C16 equatorial | 1.27 |
| 5 | C1-N2-C3-C4 173°; N5-C6-N7-C8 48°; C6-N7-C8-N9 169°; N7-C8-N9-C10 69°; C8-N9-C10-O11 4°; N2 on C3 equatorial; N7 on C6 equatorial; S17 on C16 equatorial; hydrogen bond N9-H···O14 1.96 Å | 2.07 |

## CN[C@H]1CN[C@@H](NCNC(=O)CC(=O)O)[C@@H](SC)C1

| conformer | shape | relative energy (kcal/mol) |
| --- | --- | --- |
| 1 | C1-N2-C3-C4 169°; N5-C6-N7-C8 -59°; C6-N7-C8-N9 -47°; N7-C8-N9-C10 -64°; C8-N9-C10-O11 -6°; N2 on C3 equatorial; N7 on C6 axial; S17 on C16 equatorial | 0.00 |
| 2 | C1-N2-C3-C4 170°; N5-C6-N7-C8 -133°; C6-N7-C8-N9 180°; N7-C8-N9-C10 -68°; C8-N9-C10-O11 -5°; N2 on C3 equatorial; N7 on C6 axial; S17 on C16 equatorial; hydrogen bond N9-H···O14 1.99 Å | 3.57 |
| 3 | C1-N2-C3-C4 169°; N5-C6-N7-C8 -57°; C6-N7-C8-N9 -166°; N7-C8-N9-C10 -100°; C8-N9-C10-O11 164°; N2 on C3 equatorial; N7 on C6 axial; S17 on C16 equatorial; hydrogen bond N7-H···O14 2.26 Å | 5.03 |
| 4 | C1-N2-C3-C4 170°; N5-C6-N7-C8 57°; C6-N7-C8-N9 72°; N7-C8-N9-C10 -162°; C8-N9-C10-O11 -2°; N2 on C3 equatorial; N7 on C6 axial; S17 on C16 equatorial; hydrogen bond N2-H···O14 2.29 Å | 6.55 |